Conformers (calculated, gas phase, atoms numbered as in the SMILES, hydrogens last, machine-learned potential, ±0.4 kJ/mol):

**CB(C)CF**

conformer: shape | energy above the lowest (kJ/mol)
- 1: C1-B2-C4-F5 -179° | 0.0
- 2: C1-B2-C4-F5 2° | 0.0
- 3: C1-B2-C4-F5 0° | 3.5

**CB(C)COc1ccccc1**

- 1: C1-B2-C4-O5 180°; B2-C4-O5-C6 -180°; C4-O5-C6-C7 180° | 0.0
- 2: C1-B2-C4-O5 -15°; B2-C4-O5-C6 -70°; C4-O5-C6-C7 -3° | 2.6
- 3: C1-B2-C4-O5 -13°; B2-C4-O5-C6 -72°; C4-O5-C6-C7 178° | 2.6
- 4: C1-B2-C4-O5 -175°; B2-C4-O5-C6 75°; C4-O5-C6-C7 -177° | 3.3
- 5: C1-B2-C4-O5 0°; B2-C4-O5-C6 -180°; C4-O5-C6-C7 0° | 3.4

**CB(C)C[N+](=O)[O-]**

- 1: C1-B2-C4-N5 177°; B2-C4-N5-O6 87° | 0.0
- 2: C1-B2-C4-N5 0°; B2-C4-N5-O6 -89° | 0.1
- 3: C1-B2-C4-N5 180°; B2-C4-N5-O6 88° | 2.6

**CB(C)C[Si](C)(C)C**

- 1: C1-B2-C4-Si5 93°; B2-C4-Si5-C6 64° | 0.0
- 2: C1-B2-C4-Si5 91°; B2-C4-Si5-C6 180° | 0.1
- 3: C1-B2-C4-Si5 0°; B2-C4-Si5-C6 -180° | 24.5
- 4: C1-B2-C4-Si5 0°; B2-C4-Si5-C6 -61° | 24.9

**CB(C)Cc1ccc(C(F)(F)F)cc1**

- 1: C1-B2-C4-C5 0°; B2-C4-C5-C6 -90°; C7-C8-C9-F10 -95° | 0.0
- 2: C1-B2-C4-C5 95°; B2-C4-C5-C6 89°; C7-C8-C9-F10 35° | 1.9
- 3: C1-B2-C4-C5 -96°; B2-C4-C5-C6 -91°; C7-C8-C9-F10 28° | 2.0
- 4: C1-B2-C4-C5 180°; B2-C4-C5-C6 89°; C7-C8-C9-F10 -151° | 2.8
- 5: C1-B2-C4-C5 179°; B2-C4-C5-C6 89°; C7-C8-C9-F10 30° | 3.2

**CB(C)Cc1ccc(Cl)cc1**

- 1: C1-B2-C4-C5 0°; B2-C4-C5-C6 89° | 0.0
- 2: C1-B2-C4-C5 -86°; B2-C4-C5-C6 -89° | 1.2
- 3: C1-B2-C4-C5 89°; B2-C4-C5-C6 86° | 1.2
- 4: C1-B2-C4-C5 180°; B2-C4-C5-C6 88° | 2.8